Reaction energies, calculated (gas phase, 298.15 K, machine-learned potential, ±2 kJ/mol)

reaction                                                                                 type                                        reaction enthalpy (kJ/mol)  Gibbs energy of reaction (kJ/mol)  log10 K
Nc1ccc(CB[SiH3])cc1 + chlorine (ClCl) -> Nc1ccc(CB[SiH3])cc1Cl + hydrogen chloride (Cl)  chlorination of the aromatic ring           -125.8                      -123.0                             21.5
O=C(O)BCCc1ccccc1 + chlorine (ClCl) -> O=C(O)BCC(Cl)c1ccccc1 + hydrogen chloride (Cl)    chlorination of a saturated carbon          -125.7                      -123.7                             21.7
O=C(O)CBCC(F)(F)F + chlorine (ClCl) -> O=C(O)C(Cl)BCC(F)(F)F + hydrogen chloride (Cl)    chlorination of a saturated carbon          -96.5                       -92.6                              16.2
O=C(O)CB[SiH3] + chlorine (ClCl) -> O=C(O)C(Cl)B[SiH3] + hydrogen chloride (Cl)          chlorination of a saturated carbon          -107.5                      -103.5                             18.1
O=CBCO + methanol (CO) -> COC(O)BCO                                                      addition of methanol to the carbonyl group  -54.5                       -1.2                               0.2
O=CCBC(=O)O + hydrogen ([H][H]) -> O=C(O)BCCO                                            hydrogenation of the C=O bond               -69.1                       -32.9                              5.8
O=[N+]([O-])BCCO + chlorine (ClCl) -> O=[N+]([O-])BC(Cl)CO + hydrogen chloride (Cl)      chlorination of a saturated carbon          -115.8                      -111.4                             19.5